# Electron affinities of radicals (calculated, isolated molecules, 298.15 K, ±0.6 kcal/mol)

{"radical": "CC(=O)C[C](O)C(=O)CC(C)(C)C", "anion": "CC(=O)C[C-](O)C(=O)CC(C)(C)C", "electron_affinity_kcal_per_mol": 42.2}
{"radical": "CC(=O)CC(O)C(=O)[CH]C(C)(C)C", "anion": "CC(=O)CC(O)C(=O)[CH-]C(C)(C)C", "electron_affinity_kcal_per_mol": 57.6}
{"radical": "[CH2]C(=O)CC(O)C(=O)CC(C)(C)C", "anion": "[CH2-]C(=O)CC(O)C(=O)CC(C)(C)C", "electron_affinity_kcal_per_mol": 59.7}
{"radical": "CC(=O)[CH]C(O)C(=O)CC(C)(C)C", "anion": "CC(=O)[CH-]C(O)C(=O)CC(C)(C)C", "electron_affinity_kcal_per_mol": 60.9}
{"radical": "CC(=O)CC([O])C(=O)CC(C)(C)C", "anion": "CC(=O)CC([O-])C(=O)CC(C)(C)C", "electron_affinity_kcal_per_mol": 63.5}